Fish of single atoms of Br and K, K7Br7, computed

Start (Å):
K 5.34 1.19 0.04
Br 2.98 2.36 -0.02
K 0.39 3.62 0.01
Br -1.62 2.33 -0.02
K -3.76 0.69 -0.01
Br -5.76 -1.19 0.07
K -7.73 -2.68 0.06
Br -7.76 0.05 0.01
K -7.77 2.68 -0.04
Br -5.77 1.18 0.01
K -1.69 -2.49 0.04
Br 0.44 -3.60 -0.03
K 2.88 -2.47 0.13
Br 5.31 -1.22 0.12

Relaxed: K7Br7
Energy released: 2043 kJ/mol, ±2%

Relaxed positions (Å):
K 7.50 -0.98 0.09
Br 4.66 0.10 0.04
K 1.62 0.71 0.03
Br -1.32 1.67 0.04
K -4.35 2.30 0.02
Br -5.15 -0.72 0.05
K -8.13 0.15 -0.01
Br -11.12 0.84 -0.07
K -10.31 3.70 -0.11
Br -7.30 3.26 -0.04
K -2.12 -1.39 0.07
Br 0.83 -2.32 0.07
K 3.86 -3.01 0.08
Br 6.81 -3.86 0.12

---

Spring of single atoms of Al and O, Al12O13

Start (Å):
Al 2.78 -0.00 0.08
Al 2.14 1.61 0.41
O 0.74 2.62 0.77
O -0.84 2.47 0.95
O -2.28 1.39 1.48
O -2.51 -0.17 1.78
O -2.00 -1.70 2.20
O -0.40 -2.61 2.56
Al 1.24 -2.45 2.85
O 2.35 -1.16 3.14
O 2.63 0.44 3.58
O 1.81 1.90 4.04
Al 0.28 2.52 4.30
Al -1.43 2.29 4.75
Al -2.49 1.02 5.14
Al -2.45 -0.74 5.34
O -1.59 -2.19 5.81
Al -0.07 -2.64 6.06
Al 1.60 -2.24 6.47
O 2.51 -0.74 6.86
Al 2.54 0.98 7.20
Al 1.53 2.25 7.52
O -0.20 2.66 7.87
Al -1.83 2.00 8.17
O -2.70 0.44 8.64

Relaxed: Al12O13
Energy released: 2105 kcal/mol, ±2%